**Conformers of CC[C@]12CC[C@@H]1CC[C@](NC(=O)C1CCCCC1)(OC)C2, calculated (gas phase, atoms numbered as in the SMILES, hydrogens last, machine-learned potential, ±0.4 kJ/mol)**

conformer: shape | relative energy (kJ/mol)
1: C1-C2-C3-C4 -82°; C8-C9-N10-C11 -35°; C9-N10-C11-O12 4°; N10-C11-C13-C14 64°; C8-C9-O19-C20 58°; C2 on C3 axial; C4 on C3 equatorial; C5 on C6 equatorial; N10 on C9 equatorial; O19 on C9 axial; C11 on C13 equatorial | 0.00
2: C1-C2-C3-C4 45°; C8-C9-N10-C11 -57°; C9-N10-C11-O12 168°; N10-C11-C13-C14 -118°; C8-C9-O19-C20 178°; C2 on C3 axial; C4 on C3 equatorial; C5 on C6 equatorial; N10 on C9 equatorial; O19 on C9 axial; C11 on C13 equatorial | 12.31
3: C1-C2-C3-C4 -81°; C8-C9-N10-C11 65°; C9-N10-C11-O12 -12°; N10-C11-C13-C14 -105°; C8-C9-O19-C20 43° | 14.48
4: C1-C2-C3-C4 -68°; C8-C9-N10-C11 66°; C9-N10-C11-O12 7°; N10-C11-C13-C14 151°; C8-C9-O19-C20 -177° | 17.82
5: C1-C2-C3-C4 -80°; C8-C9-N10-C11 -60°; C9-N10-C11-O12 5°; N10-C11-C13-C14 96°; C8-C9-O19-C20 160° | 21.46